# Reaction thermochemistry, computed (gas phase, 298.15 K, from a machine-learned potential, ±2 kJ/mol)

reaction	ΔH (kJ/mol)	ΔG (kJ/mol)
FC1CCCC(Cl)N1 + chlorine (ClCl) = FC1CCC(Cl)C(Cl)N1 + hydrogen chloride (Cl)	-117	-114
FC1CCCC(Cl)N1 = FC1CCC=CN1 + hydrogen chloride (Cl)	70	23
FC1CCCC(Cl)N1 + water (O) = OC1CCCC(F)N1 + hydrogen chloride (Cl)	6	9
FC1CCCC(Cl)N1 + chlorine (ClCl) = FC1(Cl)CCCC(Cl)N1 + hydrogen chloride (Cl)	-130	-126
CCN1CCN(O)CC1 + chlorine (ClCl) = CCN1CCN(O)CC1Cl + hydrogen chloride (Cl)	-145	-142
CCN1CCN(O)CC1 + chlorine (ClCl) = ON1CCN(CCCl)CC1 + hydrogen chloride (Cl)	-117	-116
CCN1CCN(O)CC1 + methane (C) = ethane (CC) + CN1CCN(O)CC1	15	12
CC(C)C1C=CC=C1 + hydrogen bromide (Br) = CC(C)C1C=CC(Br)C1	-62	-17
CC(C)C1C=CC=C1 + hydrogen chloride (Cl) = CC(C)C1C=CC(Cl)C1	-51	-6
CC(C)C1C=CC=C1 + chlorine (ClCl) = CC(C)C1(Cl)C=CC=C1 + hydrogen chloride (Cl)	-120	-117
CC(C)C1C=CC=C1 + hydrogen ([H][H]) = CC(C)C1C=CCC1	-104	-67
CC(C)C1C=CC=C1 + hydrogen chloride (Cl) = CC(C)C1C=CCC1Cl	-47	-2
CC(C)C1C=CC=C1 + hydrogen bromide (Br) = CC(C)C1C=CCC1Br	-55	-10
CC(C)C1C=CC=C1 + water (O) = CC(C)C1C=CCC1O	-26	23
CC(C)C1C=CC=C1 + methane (C) = CC1C=CC=C1 + propane (CCC)	17	10
Oc1nc(Br)c[nH]1 + hydrogen chloride (Cl) = Oc1nc(Cl)c[nH]1 + hydrogen bromide (Br)	4	4
Oc1nc(Br)c[nH]1 + nitric acid (O[N+](=O)[O-]) = O=[N+]([O-])c1[nH]c(O)nc1Br + water (O)	-110	-104
Oc1nc(Br)c[nH]1 + chlorine (ClCl) = Oc1nc(Br)c(Cl)[nH]1 + hydrogen chloride (Cl)	-105	-103